**Conformers (computed, gas phase, atoms numbered as in the SMILES, hydrogens last, machine-learned potential, ±0.1 kcal/mol)**

C#C[C@@H]1CC(=O)N(C(F)(F)F)C1

conformer	shape	relative energy (kcal/mol)
1	C5-N7-C8-F9 176°	0.00
2	C5-N7-C8-F9 -176°	0.71

CC(=O)Nc1ccc2ccc(N(C)C)nc2c1

conformer	shape	relative energy (kcal/mol)
1	C1-C2-N4-C5 177°; C2-N4-C5-C6 0°; C10-C11-N12-C13 -168°	0.00
2	C1-C2-N4-C5 -175°; C2-N4-C5-C6 -6°; C10-C11-N12-C13 19°	0.02
3	C1-C2-N4-C5 176°; C2-N4-C5-C6 -180°; C10-C11-N12-C13 -19°	0.39
4	C1-C2-N4-C5 1°; C2-N4-C5-C6 -142°; C10-C11-N12-C13 -18°	1.96
5	C1-C2-N4-C5 -3°; C2-N4-C5-C6 52°; C10-C11-N12-C13 170°	2.26

CO[C@@]1(S)C[C@@](C=O)(C(F)(F)F)O[C@@](F)(N(C)C)S1

conformer	shape	relative energy (kcal/mol)
1	C1-O2-C3-S4 60°; O2-C3-S4-H23 67°; C5-C6-C7-O8 46°; C5-C6-C9-F10 66°; O13-C14-N16-C17 -174°; O2 on C3 equatorial; S4 on C3 axial; C7 on C6 axial; C9 on C6 equatorial; F15 on C14 axial; N16 on C14 equatorial	0.00
2	C1-O2-C3-S4 60°; O2-C3-S4-H23 44°; C5-C6-C7-O8 22°; C5-C6-C9-F10 -172°; O13-C14-N16-C17 -70°	0.12
3	C1-O2-C3-S4 58°; O2-C3-S4-H23 -176°; C5-C6-C7-O8 18°; C5-C6-C9-F10 -57°; O13-C14-N16-C17 -67°	0.34
4	C1-O2-C3-S4 60°; O2-C3-S4-H23 67°; C5-C6-C7-O8 48°; C5-C6-C9-F10 65°; O13-C14-N16-C17 -72°; O2 on C3 equatorial; S4 on C3 axial; C7 on C6 axial; C9 on C6 equatorial; F15 on C14 axial; N16 on C14 equatorial	0.34
5	C1-O2-C3-S4 56°; O2-C3-S4-H23 -177°; C5-C6-C7-O8 14°; C5-C6-C9-F10 63°; O13-C14-N16-C17 57°	0.38

CO[C@@]1(S)C[C@@](C=O)(C(F)(F)F)O[C@](F)(N(C)C)S1

conformer	shape	relative energy (kcal/mol)
1	C1-O2-C3-S4 63°; O2-C3-S4-H23 62°; C5-C6-C7-O8 50°; C5-C6-C9-F10 -56°; O13-C14-N16-C17 -54°	0.00
2	C1-O2-C3-S4 63°; O2-C3-S4-H23 61°; C5-C6-C7-O8 52°; C5-C6-C9-F10 66°; O13-C14-N16-C17 177°	0.51
3	C1-O2-C3-S4 64°; O2-C3-S4-H23 -118°; C5-C6-C7-O8 -127°; C5-C6-C9-F10 179°; O13-C14-N16-C17 169°	0.98
4	C1-O2-C3-S4 63°; O2-C3-S4-H23 46°; C5-C6-C7-O8 -125°; C5-C6-C9-F10 58°; O13-C14-N16-C17 70°	1.00
5	C1-O2-C3-S4 -67°; O2-C3-S4-H23 -54°; C5-C6-C7-O8 22°; C5-C6-C9-F10 -57°; O13-C14-N16-C17 63°; O2 on C3 equatorial; S4 on C3 axial; C7 on C6 axial; C9 on C6 equatorial; F15 on C14 equatorial; N16 on C14 axial	3.83